# Bond lengths and angles, computed (gas phase, atoms numbered as in the SMILES, hydrogens last)

## NC(=O)[C@H]1CCNC[C@H](OC(=O)c2cnc(OC(F)(F)F)cn2)C1

bond,length (Å)
N1-C2,1.361
C2=O3,1.217
C2-C4,1.524
C4-C5,1.530
C5-C6,1.522
C6-N7,1.464
N7-C8,1.454
C8-C9,1.520
C9-O10,1.452
O10-C11,1.325
C11=O12,1.211
C11-C13,1.495
C13:C14,1.386
C14:N15,1.340
N15:C16,1.309
C16-O17,1.368
O17-C18,1.367
C18-F19,1.322
C18-F20,1.322
C18-F21,1.320
C16:C22,1.401
C22:N23,1.319
C9-C24,1.521
C24-C4,1.538
N23:C13,1.341

angle,value (degrees)
N1-C2-O3,121.8
N1-C2-C4,115.2
O3-C2-C4,123.0
C2-C4-C5,112.5
C2-C4-C24,113.8
C5-C4-C24,113.2
C4-C5-C6,117.0
C5-C6-N7,112.6
C6-N7-C8,112.4
N7-C8-C9,113.5
C8-C9-O10,107.2
C8-C9-C24,114.9
O10-C9-C24,107.7
C9-O10-C11,115.6

## CS(=O)(=O)c1cccc(NC(=O)CF)c1

bond,length (Å)
C1-S2,1.767
S2=O3,1.434
S2=O4,1.432
S2-C5,1.766
C5:C6,1.391
C6:C7,1.388
C7:C8,1.392
C8:C9,1.396
C9-N10,1.404
N10-C11,1.358
C11=O12,1.215
C11-C13,1.516
C13-F14,1.386
C9:C15,1.395
C15:C5,1.386

angle,value (degrees)
C1-S2-O3,107.7
C1-S2-O4,107.7
C1-S2-C5,103.4
O3-S2-O4,120.8
O3-S2-C5,107.9
O4-S2-C5,108.1
S2-C5-C6,119.6
S2-C5-C15,118.6
C6-C5-C15,121.7
C5-C6-C7,118.2
C6-C7-C8,121.3
C7-C8-C9,119.5
C8-C9-N10,123.2
C8-C9-C15,119.8

## COC(=O)[C@H](C)CC1CC1

bond,length (Å)
C1-O2,1.431
O2-C3,1.343
C3=O4,1.206
C3-C5,1.510
C5-C6,1.525
C5-C7,1.531
C7-C8,1.505
C8-C9,1.500
C9-C10,1.505
C10-C8,1.504

angle,value (degrees)
C1-O2-C3,114.3
O2-C3-O4,123.2
O2-C3-C5,112.4
O4-C3-C5,124.5
C3-C5-C6,109.6
C3-C5-C7,108.8
C6-C5-C7,111.1
C5-C7-C8,113.4
C7-C8-C9,119.5
C7-C8-C10,119.6
C9-C8-C10,60.1
C8-C9-C10,60.1
C9-C10-C8,59.8

## CBC[Si](C)(C)C

bond,length (Å)
C1-B2,1.565
B2-C3,1.539
C3-Si4,1.893
Si4-C5,1.868
Si4-C6,1.867
Si4-C7,1.868

angle,value (degrees)
C1-B2-C3,123.2
B2-C3-Si4,109.1
C3-Si4-C5,109.8
C3-Si4-C6,108.2
C3-Si4-C7,110.0
C5-Si4-C6,109.5
C5-Si4-C7,109.7
C6-Si4-C7,109.5